Tautomers (calculated, isolated molecules, 298.15 K, machine-learned potential, ±0.02 eV)

tautomer A: tautomer B, ΔH (A to B) (eV), ΔG (A to B) (eV)
CC(=O)OC1CC(=O)N(CO)C1: C=C(O)OC1CC(=O)N(CO)C1, 1.134, 1.165
CC(=O)OC1CC(=O)N(CO)C1: C=C(O)OC1C=C(O)N(CO)C1, 2.209, 2.248
CC(=O)OC1CC(=O)N(CO)C1: CC(=O)OC1C=C(O)N(CO)C1, 1.089, 1.119
CC(=O)Oc1ccc(C(=O)O)nc1: C=C(O)Oc1ccc(C(=O)O)nc1, 1.101, 1.127
COC(=O)c1ncc(C)cn1: C=c1cnc(=C(O)OC)nc1, 1.427, 1.486
C#CC(O)(CCC(=O)O)OC: C#CC(O)(CC=C(O)O)OC, 0.802, 0.857
CC(=O)c1cnc[nH]1: C=C(O)c1c[nH]cn1, 0.551, 0.590
CC(=O)c1cnc[nH]1: CC(=O)c1c[nH]cn1, 0.071, 0.079
CC(=O)c1cnc[nH]1: CC(=O)C1C=NC=N1, 1.013, 1.019
CC(=O)c1cnc[nH]1: CC(O)=C1C=NC=N1, 0.676, 0.709
O=C(CCO)N=CBr: OCC=C(O)N=CBr, 0.607, 0.592
O=S(=O)(NCCO)c1cccc(O)c1: O=C1C=CC=C(S(=O)(=O)NCCO)C1, 0.780, 0.710
CC(=O)C1COC(N(C)C)C1: C=C(O)C1COC(N(C)C)C1, 0.469, 0.500
CC(=O)C1COC(N(C)C)C1: CC(O)=C1COC(N(C)C)C1, 0.409, 0.424
CC(=O)CC(=O)OCC=O: CC(=O)CC(=O)OC=CO, 0.266, 0.269
CC(=O)CC(=O)OCC=O: C=C(O)CC(=O)OC=CO, 0.756, 0.777
CC(=O)CC(=O)OCC=O: CC(O)=CC(=O)OCC=O, -0.086, -0.054
C=CC(NC(C)=O)OC=CC(F)(F)F: C=CC(NC(=C)O)OC=CC(F)(F)F, 1.103, 1.132
C=CC(NC(C)=O)OC=CC(F)(F)F: C=CC(N=C(C)O)OC=CC(F)(F)F, 0.526, 0.588
COCC=C(C)c1ccc(N)cc1: COCCC(C)=C1C=CC(=N)C=C1, 0.727, 0.715
COCC=C(C)c1ccc(N)cc1: C=C(CCOC)c1ccc(N)cc1, 0.019, 0.021
NCc1c[nH]cn1: NCc1cnc[nH]1, -0.016, -0.007